**Reaction thermochemistry (computed, gas phase, 298.15 K, ±3 kJ/mol)**

| reaction | heat of reaction (kJ/mol) |
| --- | --- |
| ClCc1cccnc1 + ClCl ⇌ ClC(Cl)c1cccnc1 + Cl | -108.4 |
| ClCc1cccnc1 + O[N+](=O)[O-] ⇌ O=[N+]([O-])c1cncc(CCl)c1 + O | -115.4 |
| CC(=O)NCCCCCC#N + O ⇌ CC(=O)NCCCCCC(N)=O | -79.1 |
| CC(=O)NCCCCCC#N + C ⇌ CCCC#N + CCCNC(C)=O | 18.1 |
| FC(F)(F)c1ccc(C2C=CCCC2[SiH3])cc1 + O ⇌ OC1CCC([SiH3])C(c2ccc(C(F)(F)F)cc2)C1 | -44.8 |
| FC(F)(F)c1ccc(C2C=CCCC2[SiH3])cc1 + O[N+](=O)[O-] ⇌ O=[N+]([O-])c1cc(C(F)(F)F)ccc1C1C=CCCC1[SiH3] + O | -106.2 |
| CC(C)C(C)CCS + C ⇌ CCC(C)C + CCCS | 11.2 |
| CC(C)C(C)CCS + ClCl ⇌ CC(C)C(C)(Cl)CCS + Cl | -139.2 |